Isomers (computed, isolated molecules, 298.15 K, machine-learned potential, ±0.012 eV):

C6H8F2O4S

isomer	ΔH relative to the lowest isomer listed (eV)
CS(=O)(=O)C(=O)/C=C\[C@@H](O)C(F)F	0.101
CS(=O)(=O)C(=O)/C=C/[C@@H](O)C(F)F	0.000

C18H26N2OS

isomer	ΔH relative to the lowest isomer listed (eV)
O=C(N[C@@H]1CC[C@@H]2CCCCC[C@H]2C1)c1csc2c1CCN2	0.010
O=C(N[C@@H]1CC[C@@H]2CCCCC[C@@H]2C1)c1csc2c1CCN2	0.029
O=C(N[C@@H]1CC[C@H]2CCCCC[C@H]2C1)c1csc2c1CCN2	0.106
O=C(N[C@@H]1CC[C@H]2CCCCC[C@@H]2C1)c1csc2c1CCN2	0.000